## Computed geometry and vibrations (isolated molecules, Å, at the energy minimum)

### C=C[C@@H](C=O)S/C=C/c1ccc([N+](=O)[O-])cc1, C12H11NO3S

Harmonic vibrations (cm^-1): 17, 30, 39, 55, 64, 86, 97, 140, 145, 195, 220, 228, 256, 274, 304, 352, 383, 417, 424, 453, 504, 534, 592, 640, 665, 696, 713, 757, 759, 822, 827, 846, 862, 876, 888, 900, 947, 964, 972, 988, 996, 1010, 1032, 1046, 1124, 1134, 1173, 1202, 1208, 1228, 1278, 1299, 1320, 1326, 1342, 1348, 1384, 1410, 1439, 1467, 1534, 1580, 1637, 1645, 1658, 1690, 1765, 2960, 3078, 3147, 3159, 3164, 3186, 3188, 3200, 3234, 3235, 3243
Zero-point energy: 544 kJ/mol
Entropy at 298.15 K (vibrations below 60 cm^-1 counted as 60): 555.6 J/(mol K)
Rotational constants (GHz): 1.019, 0.150, 0.144

28
C=C[C@@H](C=O)S/C=C/c1ccc([N+](=O)[O-])cc1
H 3.41 -1.62 -2.94
C 2.44 -1.26 -2.64
H -1.37 0.14 0.45
H -4.03 0.40 2.45
C -1.94 0.50 3.18
H -0.41 1.83 2.33
C -0.82 1.48 3.27
H 0.73 -2.05 0.92
O -2.96 1.73 1.38
C 1.93 -1.51 -1.38
H -0.74 1.57 5.37
C -0.33 1.91 4.43
H 2.50 -2.09 -0.67
H 0.48 2.62 4.47
S -1.43 -1.13 2.51
C 0.19 -1.29 0.36
H -1.06 0.08 -1.68
H -2.34 0.26 4.16
H -0.13 0.54 -3.92
C 0.67 -1.02 -1.00
C 1.69 -0.51 -3.53
O 3.34 -0.67 -5.12
C -0.84 -0.66 0.94
C -0.07 -0.28 -1.93
O 1.52 0.38 -5.64
C 0.43 -0.02 -3.19
C -3.08 0.93 2.28
N 2.22 -0.25 -4.86

### C=C[C@@H](C=O)S/C=C\c1ccc([N+](=O)[O-])cc1, C12H11NO3S

Harmonic vibrations (cm^-1): 15, 25, 44, 54, 67, 70, 93, 115, 148, 191, 246, 256, 278, 293, 308, 364, 418, 420, 431, 510, 521, 534, 587, 626, 634, 673, 697, 719, 748, 779, 787, 846, 851, 871, 888, 942, 956, 957, 985, 995, 1009, 1015, 1032, 1081, 1128, 1134, 1159, 1202, 1208, 1211, 1246, 1264, 1324, 1337, 1348, 1384, 1399, 1411, 1438, 1463, 1533, 1580, 1632, 1645, 1654, 1690, 1772, 2949, 3100, 3151, 3159, 3161, 3180, 3189, 3204, 3235, 3236, 3248
Zero-point energy: 545 kJ/mol
Entropy at 298.15 K (vibrations below 60 cm^-1 counted as 60): 554.9 J/(mol K)
Rotational constants (GHz): 1.059, 0.156, 0.142

28
C=C[C@@H](C=O)S/C=C\c1ccc([N+](=O)[O-])cc1
H 0.62 -4.24 0.45
C -0.12 0.98 -1.47
C 0.18 1.49 0.98
C 1.33 -4.00 -0.32
C -1.33 2.80 -0.36
H -2.39 4.36 0.69
C -0.41 1.75 -0.26
H 0.31 2.05 3.06
N -1.43 4.05 3.15
H 2.72 -5.46 0.29
C -1.08 3.26 1.97
H 0.48 -0.68 -2.59
O -2.23 4.97 2.99
O -0.61 -3.02 -3.08
H -1.18 -3.49 -1.21
C -0.39 -3.17 -1.91
C 2.48 -4.67 -0.41
C 0.35 -0.27 -1.59
H -1.79 3.02 -1.31
O -0.90 3.76 4.21
C 0.95 -2.91 -1.27
H 3.21 -4.44 -1.17
H -0.35 1.49 -2.41
C -1.68 3.56 0.75
H 1.70 -2.76 -2.04
H 0.93 0.72 1.07
C -0.15 2.24 2.10
S 0.77 -1.37 -0.30

### O=C(Nc1ccon1)Nc1ccccc1O, C10H9N3O3

Harmonic vibrations (cm^-1): 32, 52, 80, 103, 117, 166, 255, 273, 303, 316, 331, 443, 457, 477, 491, 542, 564, 584, 588, 657, 696, 711, 726, 732, 762, 770, 788, 809, 826, 867, 890, 908, 918, 953, 973, 988, 1021, 1057, 1066, 1094, 1132, 1170, 1171, 1230, 1279, 1285, 1303, 1330, 1356, 1397, 1427, 1501, 1506, 1545, 1566, 1621, 1643, 1654, 1660, 1744, 3176, 3192, 3207, 3215, 3271, 3291, 3466, 3482, 3653
Zero-point energy: 496 kJ/mol
Entropy at 298.15 K (vibrations below 60 cm^-1 counted as 60): 472.8 J/(mol K)
Rotational constants (GHz): 1.240, 0.285, 0.239

25
O=C(Nc1ccon1)Nc1ccccc1O
N 1.17 -2.01 0.50
C 1.49 -3.86 -1.13
C 1.01 -4.00 -2.38
O 0.26 -2.95 -2.73
H -1.10 3.98 -1.59
C 0.96 -2.61 -0.72
C -0.55 2.08 -0.76
H -0.26 -0.46 -0.74
O 1.15 -0.42 2.08
H 1.76 -2.49 1.15
C 0.76 -0.77 0.98
O -0.91 1.06 2.75
H -0.22 1.67 -1.71
C -1.46 3.88 0.54
H -0.15 0.44 2.72
C -1.37 3.09 1.67
N 0.23 -2.06 -1.66
H 1.12 -4.77 -3.12
H -1.84 4.89 0.61
C -0.90 1.78 1.61
N -0.06 -0.06 0.17
C -0.48 1.28 0.37
C -1.04 3.38 -0.69
H -1.69 3.46 2.64
H 2.12 -4.53 -0.57